**House of single atoms of C and N, C8N8, calculated**

Start (Å):
N -3.19 -0.06 -0.01
C -1.72 0.01 0.03
N -0.24 0.08 -0.10
C 1.24 -0.04 0.01
N 2.75 -0.00 -0.05
C 3.08 1.16 0.12
N 3.33 2.57 -0.02
C 3.17 4.14 -0.02
N 2.25 5.10 0.06
C 1.14 6.28 -0.12
N 0.07 7.36 0.01
C -0.89 6.45 0.14
N -1.95 5.46 -0.01
C -3.06 4.50 0.07
N -3.20 3.08 -0.09
C -3.20 1.42 0.04

Relaxed: C8N8
Energy released: 22.6 eV, ±2%

Relaxed positions (Å):
N (-2.22, 0.96, 0.06); C (-0.98, 0.65, 0.01); N (0.13, 0.28, -0.03); C (1.30, -0.51, -0.08); N (2.41, 0.23, -0.11); C (2.46, 1.51, -0.10); N (2.64, 2.68, -0.09); C (3.05, 3.98, -0.09); N (1.96, 4.75, -0.05); C (1.05, 5.50, -0.01); N (0.04, 6.29, 0.03); C (-1.14, 5.77, 0.07); N (-2.21, 5.30, 0.10); C (-3.37, 4.62, 0.14); N (-2.98, 3.30, 0.11); C (-2.57, 2.20, 0.08)

Heated to 2200 K, 1.5 ps at each temperature: C3N4, C3N2 and C2N2

* * *

**Snake of single atoms of H, H12**

Start (Å):
H (0.10, -0.01, -0.02); H (0.66, 1.04, -0.10); H (1.53, 1.57, -0.08); H (2.51, 0.79, -0.03); H (3.18, -0.12, -0.12); H (3.88, -1.26, 0.03); H (4.73, -1.59, 0.08); H (5.40, -0.66, 0.03); H (6.22, 0.28, 0.01); H (6.92, 1.25, -0.02); H (7.94, 1.43, 0.02); H (8.51, 0.43, 0.09)

Relaxed: 5 H2 (hydrogen) and 2 H
Energy released: 588 kJ/mol, ±2%

Relaxed positions (Å):
H (-2.16, 0.16, -0.03); H (-1.74, 0.78, -0.03); H (0.43, 2.70, -0.01); H (3.32, 1.15, -0.27); H (3.66, 0.49, -0.23); H (2.89, -2.92, 0.07); H (3.62, -3.04, 0.10); H (6.00, -1.22, 0.11); H (6.31, -0.55, 0.07); H (7.58, 2.08, -0.07); H (10.56, 1.50, 0.09); H (11.10, 2.01, 0.10)

* * *

**Snake of single atoms of N, N12**

Start (Å):
N (0.01, 0.04, -0.10); N (0.76, 1.23, -0.06); N (1.99, 1.98, -0.04); N (2.86, 1.11, 0.05); N (3.58, -0.28, 0.02); N (4.57, -1.35, 0.01); N (5.73, -1.86, -0.09); N (6.84, -0.90, -0.03); N (7.50, 0.49, -0.04); N (8.23, 1.62, 0.01); N (9.62, 1.86, -0.03); N (10.61, 0.63, 0.04)

Relaxed: N6 and 3 N2
Energy released: 25.5 eV, ±2%

Relaxed positions (Å):
N (1.75, -0.31, 1.16); N (1.09, 0.56, 1.25); N (4.45, 2.96, 1.68); N (4.43, 1.88, 1.86); N (4.75, -1.61, 1.75); N (4.79, -1.05, 0.76); N (4.67, -0.48, -0.34); N (5.91, 0.22, -0.61); N (5.80, 0.77, -1.72); N (5.83, 1.31, -2.71); N (8.93, 0.35, -1.83); N (9.92, -0.01, -1.53)

Heated to 2200 K, 1.5 ps at each temperature: 6 N2 (nitrogen)

* * *

**Spiral of single atoms of C, C29**

Start (Å):
C -0.30 0.80 -0.02
C -1.45 -0.10 -0.04
C -0.99 -1.49 0.03
C 0.09 -2.01 -0.12
C 1.44 -1.72 0.00
C 2.48 -0.76 0.02
C 2.62 0.53 -0.04
C 2.26 2.04 -0.02
C 1.36 2.87 0.05
C 0.08 3.18 0.00
C -1.42 3.12 0.07
C -2.55 2.52 -0.08
C -3.44 1.46 0.09
C -3.88 0.36 0.08
C -3.90 -0.99 -0.02
C -3.54 -2.45 0.12
C -2.66 -3.45 -0.04
C -1.54 -4.24 -0.05
C -0.27 -4.55 -0.03
C 1.19 -4.65 -0.03
C 2.47 -4.16 0.00
C 3.55 -3.47 -0.04
C 4.47 -2.32 -0.00
C 5.23 -1.19 -0.04
C 5.44 0.13 -0.04
C 5.18 1.58 0.02
C 4.81 2.97 -0.03
C 3.96 3.93 0.03
C 2.90 5.12 -0.12

Relaxed: C29
Energy released: 1984 kJ/mol, ±2%

Relaxed positions (Å):
C -1.72 -2.45 -3.01
C -0.87 -1.51 -2.79
C -0.03 -0.57 -2.46
C 0.78 0.33 -2.10
C 1.57 1.23 -1.60
C 2.31 2.06 -1.02
C 2.94 2.88 -0.15
C 2.13 3.93 0.38
C 1.03 4.37 0.67
C -0.30 4.46 0.89
C -1.46 4.06 0.94
C -2.56 3.27 0.89
C -3.25 2.26 0.76
C -3.69 0.99 0.59
C -3.73 -0.22 0.42
C -3.45 -1.53 0.27
C -2.88 -2.61 0.17
C -1.98 -3.62 0.14
C -0.97 -4.31 0.17
C 0.30 -4.75 0.27
C 1.51 -4.87 0.42
C 2.83 -4.63 0.60
C 3.93 -4.11 0.76
C 4.91 -3.18 0.90
C 5.53 -2.12 0.97
C 5.78 -0.80 0.95
C 5.66 0.42 0.84
C 5.04 1.60 0.59
C 4.21 2.46 0.31

* * *

**Stick-man of single atoms of C and O, C10O10**

Start (Å):
O (1.43, 0.09, 0.06); C (0.69, 1.30, 0.02); O (-0.75, 1.41, 0.11); C (-1.46, 0.02, 0.05); O (-0.77, -1.32, -0.05); C (0.72, -1.25, 0.01); O (0.03, -2.97, -0.09); C (0.01, -4.56, 0.11); O (0.11, -6.09, -0.04); C (-3.50, -1.23, -0.03); O (-2.23, -2.01, 0.12); C (-1.03, -2.67, -0.10); O (2.44, -1.14, -0.02); C (3.49, -0.51, -0.04); O (-2.57, -10.09, 0.06); C (-1.82, -8.95, 0.03); O (-0.96, -7.88, -0.01); C (1.12, -7.86, 0.02); O (1.69, -8.98, -0.05); C (2.57, -10.13, -0.01)

Relaxed: C3O3, CO2, C2O and 4 CO (carbon monoxide)
Energy released: 37.8 eV, ±2%

Relaxed positions (Å):
O 1.27 3.81 -0.36
C 0.57 4.95 -0.62
O -0.76 4.73 -0.50
C -1.40 3.55 -0.36
O -0.55 2.52 -0.62
C 0.80 2.54 -0.50
O -0.45 -1.10 -0.45
C -0.89 -7.16 0.82
O -0.60 -8.14 0.35
C -4.90 -0.15 0.71
O -4.84 -1.24 0.41
C -1.30 -0.70 -1.07
O 5.70 0.56 -0.59
C 6.49 1.37 -0.59
O -4.54 -14.08 0.55
C -3.83 -13.16 0.53
O -3.13 -12.24 0.51
C 3.29 -12.50 0.72
O 3.86 -13.62 0.64
C 4.43 -14.74 0.56

Heated to 2200 K, 1.5 ps at each temperature: CO2 (carbon dioxide), 8 CO (carbon monoxide) and C

* * *

**Stick-man of single atoms of O, O20**

Start (Å):
O (1.23, 0.07, -0.01); O (0.52, 1.13, 0.08); O (-0.65, 1.08, 0.05); O (-1.21, -0.07, -0.02); O (-0.55, -1.00, 0.05); O (0.64, -1.10, 0.04); O (-0.04, -2.46, -0.08); O (0.01, -3.70, -0.03); O (0.03, -5.02, 0.03); O (-2.84, -0.13, -0.02); O (-2.03, -0.89, 0.01); O (0.91, -2.12, -0.08); O (1.88, -1.55, 0.02); O (2.85, -0.98, 0.04); O (-2.01, -8.19, 0.13); O (-1.47, -7.27, -0.04); O (-0.83, -6.40, 0.08); O (0.80, -6.34, -0.03); O (1.46, -7.36, -0.06); O (2.10, -8.20, -0.05)

Relaxed: 2 O3 and 7 O2
Energy released: 10162 kJ/mol, ±2%

Heated to 2200 K, 1.5 ps at each temperature: O3, 8 O2 (oxygen) and O